Reaction enthalpies from bond strengths (calculated, gas phase, 298.15 K, bond dissociation enthalpies in kJ/mol, ±2 kJ/mol)

O=COCCCCO + chloromethane, CCl → 1-propanol, CCCO + O=COCCCl
Broken: C-C in O=COCCCCO 377, C-Cl in chloromethane, CCl 350
Formed: C-C in 1-propanol, CCCO 375, C-Cl in O=COCCCl 352
ΔH = 727 - 727 = 0 kJ/mol

COC(=O)OCC1CO1 + water, O → methyl hydroperoxide, COO + O=COCC1CO1
Broken: O-C in COC(=O)OCC1CO1 430, O-H in water, O 496
Formed: O-O in methyl hydroperoxide, COO 184, C-H in O=COCC1CO1 415
ΔH = 926 - 599 = 327 kJ/mol

SCCCC1CC1 + hydrogen peroxide, OO → OC(CCS)C1CC1 + water, O
Broken: C-H in SCCCC1CC1 405, O-O in hydrogen peroxide, OO 210
Formed: C-O in OC(CCS)C1CC1 397, H-O in water, O 496
ΔH = 615 - 893 = -278 kJ/mol

O=CCC(O)CCl + water, O → O=CCC(O)C(O)Cl + hydrogen, [H][H]
Broken: C-H in O=CCC(O)CCl 415, O-H in water, O 496
Formed: C-O in O=CCC(O)C(O)Cl 411, H-H in hydrogen, [H][H] 435
ΔH = 911 - 846 = 65 kJ/mol

C=CCC(C)NC(C)=O + hydrogen fluoride, F → fluoromethane, CF + C=CCCNC(C)=O
Broken: C-C in C=CCC(C)NC(C)=O 354, F-H in hydrogen fluoride, F 570
Formed: C-F in fluoromethane, CF 461, C-H in C=CCCNC(C)=O 393
ΔH = 924 - 854 = 70 kJ/mol